Computed bond strengths (isolated molecules, 298.15 K, ±0.5 kcal/mol)

**C=CC(COC)OC=CCl**

bond	radicals formed	bond dissociation enthalpy (kcal/mol)
C-O	C=C[CH]COC + [O]C=CCl	47.8
C-C	C=C[CH]OC=CCl + [CH2]OC	70.1
C-H	C=C[C](COC)OC=CCl + hydrogen atom, [H]	83.0
C-O	C=CC(C[O])OC=CCl + methyl radical, [CH3]	84.4
C-O	[CH2]C(C=C)OC=CCl + methoxy radical, C[O]	87.0
C-H	C=CC([CH]OC)OC=CCl + hydrogen atom, [H]	94.8
C-Cl	[CH]=COC(C=C)COC + chlorine atom, [Cl]	95.3
C-H	[CH2]OCC(C=C)OC=CCl + hydrogen atom, [H]	96.9
C-C	vinyl radical, [CH]=C + COC[CH]OC=CCl	98.3
C-O	C=CC([O])COC + [CH]=CCl	99.5
C-H	C=CC(COC)O[C]=CCl + hydrogen atom, [H]	109.2
C-H	C=[C]C(COC)OC=CCl + hydrogen atom, [H]	109.8
C-H	C=CC(COC)OC=[C]Cl + hydrogen atom, [H]	111.3
C-H	[CH]=CC(COC)OC=CCl + hydrogen atom, [H]	112.0

**C=CC(Cc1ccccc1)OC=CCC(C)=O**

bond	radicals formed	bond dissociation enthalpy (kcal/mol)
C-O	C=C[CH]Cc1ccccc1 + CC(=O)CC=C[O]	50.9
C-C	C=C[CH]OC=CCC(C)=O + benzyl radical, [CH2]c1ccccc1	62.8
C-C	[CH2]C=COC(C=C)Cc1ccccc1 + acetyl radical, C[C]=O	69.1
C-H	C=CC(Cc1ccccc1)OC=C[CH]C(C)=O + hydrogen atom, [H]	80.2
C-H	C=C[C](Cc1ccccc1)OC=CCC(C)=O + hydrogen atom, [H]	84.5
C-C	C=CC(Cc1ccccc1)OC=CC[C]=O + methyl radical, [CH3]	85.6
C-H	C=CC([CH]c1ccccc1)OC=CCC(C)=O + hydrogen atom, [H]	91.8
C-H	[CH2]C(=O)CC=COC(C=C)Cc1ccccc1 + hydrogen atom, [H]	95.7
C-C	[CH]=COC(C=C)Cc1ccccc1 + [CH2]C(C)=O	98.2
C-C	vinyl radical, [CH]=C + CC(=O)CC=CO[CH]Cc1ccccc1	98.3
C-O	C=CC([O])Cc1ccccc1 + [CH]=CCC(C)=O	102.9
C-C	[CH2]C(C=C)OC=CCC(C)=O + phenyl radical, [c]1ccccc1	106.2
C-H	C=CC(Cc1ccccc1)O[C]=CCC(C)=O + hydrogen atom, [H]	107.4
C-H	C=[C]C(Cc1ccccc1)OC=CCC(C)=O + hydrogen atom, [H]	109.9
C-H	C=CC(Cc1ccccc1)OC=[C]CC(C)=O + hydrogen atom, [H]	111.5
C-H	[CH]=CC(Cc1ccccc1)OC=CCC(C)=O + hydrogen atom, [H]	111.7
C-H	C=CC(Cc1[c]cccc1)OC=CCC(C)=O + hydrogen atom, [H]	112.4
C-H	C=CC(Cc1c[c]ccc1)OC=CCC(C)=O + hydrogen atom, [H]	112.6
C-H	C=CC(Cc1cc[c]cc1)OC=CCC(C)=O + hydrogen atom, [H]	113.0

**C=CC(Cl)OC=CCCl**

bond	radicals formed	bond dissociation enthalpy (kcal/mol)
C-O	C=C[CH]Cl + [O]C=CCCl	49.2
C-Cl	[CH2]C=COC(Cl)C=C + chlorine atom, [Cl]	68.5
C-Cl	C=C[CH]OC=CCCl + chlorine atom, [Cl]	68.8
C-H	C=CC(Cl)OC=C[CH]Cl + hydrogen atom, [H]	84.1
C-H	C=C[C](Cl)OC=CCCl + hydrogen atom, [H]	85.3
C-C	vinyl radical, [CH]=C + Cl[CH]OC=CCCl	99.1
C-O	C=CC([O])Cl + [CH]=CCCl	100.9
C-C	[CH]=COC(Cl)C=C + [CH2]Cl	101.5
C-H	C=CC(Cl)O[C]=CCCl + hydrogen atom, [H]	110.4
C-H	C=[C]C(Cl)OC=CCCl + hydrogen atom, [H]	110.4
C-H	C=CC(Cl)OC=[C]CCl + hydrogen atom, [H]	111.7
C-H	[CH]=CC(Cl)OC=CCCl + hydrogen atom, [H]	112.2

**C=CC(Cl)OC=CCc1ccccc1**

bond	radicals formed	bond dissociation enthalpy (kcal/mol)
C-O	C=C[CH]Cl + [O]C=CCc1ccccc1	47.8
C-Cl	C=C[CH]OC=CCc1ccccc1 + chlorine atom, [Cl]	68.3
C-H	C=CC(Cl)OC=C[CH]c1ccccc1 + hydrogen atom, [H]	81.6
C-H	C=C[C](Cl)OC=CCc1ccccc1 + hydrogen atom, [H]	85.1
C-C	[CH2]C=COC(Cl)C=C + phenyl radical, [c]1ccccc1	87.3
C-C	[CH]=COC(Cl)C=C + benzyl radical, [CH2]c1ccccc1	91.3
C-C	vinyl radical, [CH]=C + Cl[CH]OC=CCc1ccccc1	99.9
C-O	C=CC([O])Cl + [CH]=CCc1ccccc1	101.0
C-H	C=CC(Cl)OC=[C]Cc1ccccc1 + hydrogen atom, [H]	109.9
C-H	C=CC(Cl)O[C]=CCc1ccccc1 + hydrogen atom, [H]	110.0
C-H	C=[C]C(Cl)OC=CCc1ccccc1 + hydrogen atom, [H]	110.4
C-H	[CH]=CC(Cl)OC=CCc1ccccc1 + hydrogen atom, [H]	112.3
C-H	C=CC(Cl)OC=CCc1c[c]ccc1 + hydrogen atom, [H]	112.5
C-H	C=CC(Cl)OC=CCc1cc[c]cc1 + hydrogen atom, [H]	112.8
C-H	C=CC(Cl)OC=CCc1[c]cccc1 + hydrogen atom, [H]	112.8